Proton affinities, calculated (isolated molecules, 298.15 K, ±0.6 kcal/mol):

**C#Cc1cc(N(C)C)ccc1NC(C)=O**

ion formed: atom; proton affinity (kcal/mol)
C#Cc1cc([NH+](C)C)ccc1NC(C)=O: N; 226.6
C#Cc1cc(N(C)C)ccc1NC(C)=[OH+]: O; 221.8

**C#Cc1cc(SC)ccc1C(C)=O**

C#Cc1cc(SC)ccc1C(C)=[OH+]: O; 213.7
C#Cc1cc([SH+]C)ccc1C(C)=O: S; 196.3